# Reaction enthalpies from bond strengths, computed (gas phase, 298.15 K, bond dissociation enthalpies in kJ/mol, ±2 kJ/mol)

CCC=CCC(N)=O + OO (hydrogen peroxide) → NO (hydroxylamine) + CCC=CCC(=O)O
Broken: N-C in CCC=CCC(N)=O 414, O-O in OO (hydrogen peroxide) 210
Formed: N-O in NO (hydroxylamine) 266, C-O in CCC=CCC(=O)O 456
ΔH = 624 - 722 = -98 kJ/mol

FC1CCCC(Br)N1 + N (ammonia) → NC1CCCC(F)N1 + Br (hydrogen bromide)
Broken: C-Br in FC1CCCC(Br)N1 283, N-H in N (ammonia) 449
Formed: C-N in NC1CCCC(F)N1 337, Br-H in Br (hydrogen bromide) 365
ΔH = 732 - 702 = 30 kJ/mol

C=CC(N)C(=O)NC + BrBr (bromine) → CNC(=O)C(N)Br + C=CBr
Broken: C-C in C=CC(N)C(=O)NC 353, Br-Br in BrBr (bromine) 192
Formed: C-Br in CNC(=O)C(N)Br 238, C-Br in C=CBr 334
ΔH = 545 - 572 = -27 kJ/mol

FC1CC(Br)CO1 + Br (hydrogen bromide) → BrC1COC(Br)C1 + F (hydrogen fluoride)
Broken: C-F in FC1CC(Br)CO1 490, Br-H in Br (hydrogen bromide) 365
Formed: C-Br in BrC1COC(Br)C1 287, F-H in F (hydrogen fluoride) 570
ΔH = 855 - 857 = -2 kJ/mol